# Bond dissociation enthalpy by substituent (computed, isolated molecules, 298.15 K, machine-learned potential, ±0.5 kcal/mol)

| substituent | molecule | product | bond dissociation enthalpy (kcal/mol) |
| --- | --- | --- | --- |
| methoxycarbonyl | COC(=O)c1cc(C=O)n[nH]1 | COC(=O)c1[c]c(C=O)n[nH]1 + [H] | 122.9 |
| acetyl | CC(=O)c1cc(C=O)n[nH]1 | CC(=O)c1[c]c(C=O)n[nH]1 + [H] | 122.0 |
| ethyl | CCc1cc(C=O)n[nH]1 | CCc1[c]c(C=O)n[nH]1 + [H] | 121.9 |
| methylsulfonyl | CS(=O)(=O)c1cc(C=O)n[nH]1 | CS(=O)(=O)c1[c]c(C=O)n[nH]1 + [H] | 123.1 |
| methylthio | CSc1cc(C=O)n[nH]1 | CSc1[c]c(C=O)n[nH]1 + [H] | 122.1 |
| carbamoyl | NC(=O)c1cc(C=O)n[nH]1 | NC(=O)c1[c]c(C=O)n[nH]1 + [H] | 121.5 |
| H | O=Cc1cc[nH]n1 | O=Cc1[c]c[nH]n1 + [H] | 122.2 |
| benzyl | O=Cc1cc(Cc2ccccc2)[nH]n1 | O=Cc1[c]c(Cc2ccccc2)[nH]n1 + [H] | 121.9 |
| chloro | O=Cc1cc(Cl)[nH]n1 | O=Cc1[c]c(Cl)[nH]n1 + [H] | 123.3 |
| carboxy | O=Cc1cc(C(=O)O)[nH]n1 | O=Cc1[c]c(C(=O)O)[nH]n1 + [H] | 123.0 |
| fluoro | O=Cc1cc(F)[nH]n1 | O=Cc1[c]c(F)[nH]n1 + [H] | 123.6 |
| amino | Nc1cc(C=O)n[nH]1 | Nc1[c]c(C=O)n[nH]1 + [H] | 122.2 |

| substituent | molecule | product | bond dissociation enthalpy (kcal/mol) |
| --- | --- | --- | --- |
| carboxy | CC(=O)NCCCCCC(=O)O | CC(=O)NCC[CH]CCC(=O)O + [H] | 98.3 |
| tert-butyl | CC(=O)NCCCCCC(C)(C)C | CC(=O)NCC[CH]CCC(C)(C)C + [H] | 99.0 |
| hydroxymethyl | CC(=O)NCCCCCCO | CC(=O)NCC[CH]CCCO + [H] | 97.0 |
| methoxycarbonyl | COC(=O)CCCCCNC(C)=O | COC(=O)CC[CH]CCNC(C)=O + [H] | 98.1 |
| bromo | CC(=O)NCCCCCBr | CC(=O)NCC[CH]CCBr + [H] | 98.8 |
| hydroxy | CC(=O)NCCCCCO | CC(=O)NCC[CH]CCO + [H] | 96.8 |
| ethynyl | C#CCCCCCNC(C)=O | C#CCC[CH]CCNC(C)=O + [H] | 98.8 |
| cyclopropyl | CC(=O)NCCCCCC1CC1 | CC(=O)NCC[CH]CCC1CC1 + [H] | 98.4 |
| H | CCCCCNC(C)=O | CC[CH]CCNC(C)=O + [H] | 99.1 |
| trifluoromethyl | CC(=O)NCCCCCC(F)(F)F | CC(=O)NCC[CH]CCC(F)(F)F + [H] | 98.1 |
| acetamido | CC(=O)NCCCCCNC(C)=O | CC(=O)NCC[CH]CCNC(C)=O + [H] | 96.8 |
| ethyl | CCCCCCCNC(C)=O | CCCC[CH]CCNC(C)=O + [H] | 98.5 |

| substituent | molecule | product | bond dissociation enthalpy (kcal/mol) |
| --- | --- | --- | --- |
| acetamido | CC(=O)NCC(C)CC(N)=O | [CH2]C(CNC(C)=O)CC(N)=O + [H] | 102.0 |
| carboxy | CC(CC(N)=O)CC(=O)O | [CH2]C(CC(N)=O)CC(=O)O + [H] | 101.9 |
| vinyl | C=CCC(C)CC(N)=O | [CH2]C(CC=C)CC(N)=O + [H] | 101.5 |
| H | CC(C)CC(N)=O | [CH2]C(C)CC(N)=O + [H] | 101.9 |
| ethyl | CCCC(C)CC(N)=O | [CH2]C(CCC)CC(N)=O + [H] | 101.4 |
| chloro | CC(CCl)CC(N)=O | [CH2]C(CCl)CC(N)=O + [H] | 102.2 |
| methoxy | COCC(C)CC(N)=O | [CH2]C(COC)CC(N)=O + [H] | 102.6 |
| isopropyl | CC(C)CC(C)CC(N)=O | [CH2]C(CC(N)=O)CC(C)C + [H] | 101.5 |
| aminomethyl | CC(CCN)CC(N)=O | [CH2]C(CCN)CC(N)=O + [H] | 101.5 |
| cyano | CC(CC#N)CC(N)=O | [CH2]C(CC#N)CC(N)=O + [H] | 102.4 |
| nitro | CC(CC(N)=O)C[N+](=O)[O-] | [CH2]C(CC(N)=O)C[N+](=O)[O-] + [H] | 102.3 |
| dimethylamino | CC(CC(N)=O)CN(C)C | [CH2]C(CC(N)=O)CN(C)C + [H] | 102.7 |